Calculated reaction enthalpies from bond strengths (isolated molecules, 298.15 K, bond dissociation enthalpies in kcal/mol, ±0.5 kcal/mol):

O=CC(CCCl)C(=O)O + ClCl (chlorine) -> O=CC(CCl)C(=O)O + ClCCl (dichloromethane): ΔH -14.1 kcal/mol
  broken: C-C in O=CC(CCCl)C(=O)O 90.5, Cl-Cl in ClCl (chlorine) 57.8
  formed: C-Cl in O=CC(CCl)C(=O)O 83.6, C-Cl in ClCCl (dichloromethane) 78.8